Calculated enthalpies of isomers (isolated molecules, 298.15 K):

**C7H4FN (±1.7 kJ/mol)**

isomer: relative enthalpy (kJ/mol)
C#Cc1ccnc(F)c1: 1
C#Cc1ccc(F)nc1: 0

**C6H6N2O2 (±0.8 kJ/mol)**

O/N=C(/O)c1cccnc1: 25
O/N=C(\O)c1cccnc1: 0